**Calculated vibrations (isolated molecules, harmonic)**

**C#CCOC(=N)Cc1ccncc1, C10H10N2O**

Vibrational wavenumbers, cm⁻¹: 17, 30, 41, 92, 102, 196, 234, 279, 311, 337, 384, 400, 479, 514, 549, 643, 654, 678, 688, 713, 762, 804, 839, 870, 882, 888, 945, 959, 981, 1004, 1009, 1044, 1055, 1092, 1106, 1134, 1183, 1233, 1244, 1271, 1304, 1320, 1352, 1373, 1409, 1446, 1481, 1496, 1531, 1613, 1647, 1722, 2180, 3047, 3075, 3129, 3142, 3171, 3173, 3193, 3195, 3461, 3506
Zero-point energy: 113.8 kcal/mol
Entropy at 298.15 K (vibrations below 60 cm^-1 counted as 60): 456.4 J/(mol K)
Rotational constants (GHz): 2.108, 0.390, 0.369

**C=C(C)CC(=N)OCC(C)(C)C, C10H19NO**

Vibrational wavenumbers, cm⁻¹: 24, 40, 71, 72, 102, 157, 181, 191, 223, 251, 265, 271, 274, 336, 361, 377, 412, 420, 450, 487, 533, 567, 663, 742, 787, 854, 885, 925, 933, 941, 945, 955, 958, 964, 965, 997, 1037, 1052, 1068, 1076, 1083, 1135, 1206, 1242, 1260, 1284, 1311, 1324, 1337, 1386, 1401, 1402, 1418, 1425, 1446, 1452, 1474, 1485, 1491, 1493, 1495, 1502, 1504, 1512, 1517, 1529, 1703, 1710, 3026, 3028, 3031, 3032, 3043, 3050, 3091, 3093, 3098, 3100, 3102, 3105, 3109, 3119, 3122, 3131, 3143, 3232, 3497
Zero-point energy: 173.7 kcal/mol
Entropy at 298.15 K (vibrations below 60 cm^-1 counted as 60): 500.3 J/(mol K)
Rotational constants (GHz): 2.235, 0.372, 0.369

**C=C(C)CC(=N)OCCC#N, C8H12N2O**

Vibrational wavenumbers, cm⁻¹: 22, 46, 54, 88, 133, 165, 184, 202, 291, 334, 369, 376, 411, 448, 501, 553, 599, 664, 748, 832, 843, 873, 885, 923, 929, 949, 998, 1023, 1052, 1054, 1074, 1106, 1135, 1211, 1258, 1285, 1306, 1336, 1368, 1399, 1419, 1440, 1452, 1472, 1478, 1491, 1494, 1504, 1708, 1710, 2300, 3033, 3052, 3075, 3084, 3094, 3101, 3132, 3133, 3144, 3151, 3233, 3502
Zero-point energy: 120.4 kcal/mol
Entropy at 298.15 K (vibrations below 60 cm^-1 counted as 60): 456.8 J/(mol K)
Rotational constants (GHz): 2.021, 0.580, 0.513

**C=C(C)CC(=N)OCCC(=O)O, C8H13NO3**

Vibrational wavenumbers, cm⁻¹: 21, 28, 49, 57, 92, 122, 163, 190, 216, 295, 352, 376, 408, 448, 491, 510, 538, 580, 626, 663, 683, 747, 826, 844, 883, 886, 925, 928, 950, 1000, 1014, 1046, 1052, 1074, 1097, 1128, 1185, 1208, 1241, 1284, 1308, 1336, 1337, 1399, 1418, 1423, 1441, 1452, 1470, 1473, 1490, 1491, 1504, 1704, 1709, 1820, 3030, 3050, 3059, 3092, 3094, 3098, 3131, 3143, 3144, 3160, 3233, 3500, 3766
Zero-point energy: 130.8 kcal/mol
Entropy at 298.15 K (vibrations below 60 cm^-1 counted as 60): 481.0 J/(mol K)
Rotational constants (GHz): 1.754, 0.441, 0.402

**C=C(C)CC(=N)OCCCl, C7H12ClNO**

Vibrational wavenumbers, cm⁻¹: 24, 48, 61, 92, 135, 181, 190, 239, 296, 376, 391, 446, 464, 507, 582, 658, 697, 751, 834, 869, 884, 921, 927, 948, 979, 1000, 1047, 1052, 1073, 1092, 1138, 1210, 1233, 1284, 1296, 1337, 1344, 1400, 1419, 1439, 1452, 1473, 1482, 1486, 1491, 1504, 1706, 1709, 3032, 3052, 3069, 3093, 3100, 3101, 3132, 3139, 3144, 3180, 3233, 3499
Zero-point energy: 115.7 kcal/mol
Entropy at 298.15 K (vibrations below 60 cm^-1 counted as 60): 447.3 J/(mol K)
Rotational constants (GHz): 2.195, 0.527, 0.477

**C=C(C)CC(=N)OCCl, C6H10ClNO**

Vibrational wavenumbers, cm⁻¹: 33, 52, 90, 102, 160, 193, 285, 338, 374, 422, 454, 507, 575, 654, 740, 749, 852, 884, 894, 928, 947, 994, 1029, 1045, 1053, 1075, 1114, 1209, 1277, 1302, 1329, 1366, 1411, 1420, 1452, 1473, 1485, 1492, 1504, 1710, 1724, 3033, 3052, 3094, 3099, 3124, 3133, 3145, 3207, 3235, 3506
Zero-point energy: 97.7 kcal/mol
Entropy at 298.15 K (vibrations below 60 cm^-1 counted as 60): 420.5 J/(mol K)
Rotational constants (GHz): 3.072, 0.637, 0.594